## Tautomers (calculated, gas phase, 298.15 K, from a machine-learned potential, ±3 kJ/mol)

tautomer A,tautomer B,ΔH (A to B) (kJ/mol),ΔG (A to B) (kJ/mol),B at equilibrium (%)
COc1ccc(C=C(O)OC(O)=CC2CO2)cc1,COc1ccc(CC(=O)OC(=O)CC2CO2)cc1,-145.0,-147.7,>99
COc1ccc(CC(=O)OC(O)=CC2CO2)cc1,COc1ccc(CC(=O)OC(=O)CC2CO2)cc1,-63.6,-64.1,>99
COc1ccc(C=C(O)OC(=O)CC2CO2)cc1,COc1ccc(CC(=O)OC(=O)CC2CO2)cc1,-59.6,-60.3,>99